Geometry, computed (isolated molecules, Å, at the energy minimum)

36
C16H18N2
H -1.034 2.059 -1.022
H -3.446 -0.181 0.787
C 1.695 0.922 2.610
N 2.481 1.797 3.236
H -2.256 2.093 1.173
C -1.771 1.192 0.797
H 0.185 -0.714 1.307
H 0.871 0.595 -1.342
H 2.306 -1.949 0.974
C 0.905 -0.355 0.567
H 4.031 3.134 2.956
H 2.485 -1.225 -0.624
C 1.793 0.655 1.243
C -0.628 1.557 -0.141
H 4.227 2.671 0.508
H -4.081 -1.659 -1.163
H -3.249 -3.260 -2.844
N 2.702 1.282 0.490
C -2.794 0.324 0.073
H -3.443 0.972 -0.524
C -0.393 -1.555 -2.223
C -2.191 -0.695 -0.869
C 3.382 2.416 2.473
C 1.759 -1.543 0.124
C -0.841 -0.667 -1.239
H 0.956 0.410 3.214
H -0.870 -3.159 -3.562
C -3.038 -1.641 -1.455
C -2.575 -2.537 -2.405
H -1.381 0.665 1.670
H 0.057 2.258 0.337
C 3.489 2.158 1.112
H 0.642 -1.505 -2.538
C 0.125 0.305 -0.599
C -1.242 -2.485 -2.803
H 1.143 -2.336 -0.295
SMILES: C[C@@H](c1cnccn1)[C@@H]1CCCc2ccccc21

46
C17H25N3S
C -0.816 -1.041 2.571
C 0.164 2.358 -3.724
H -1.666 -3.606 2.314
H 2.157 1.935 0.404
H -0.165 -1.503 -2.111
H -0.254 0.450 0.224
H -2.127 0.447 1.723
C 2.424 0.888 0.263
H 0.982 3.077 -3.789
H -1.222 0.070 -3.523
C -0.780 0.477 -2.608
N -1.583 0.963 3.641
H -0.730 3.674 -2.241
H -1.643 -1.660 0.743
H -0.126 2.097 -4.743
C -0.174 -0.627 4.709
C -1.615 1.687 -2.159
N 1.259 1.446 -1.758
C -1.548 0.150 2.590
H -0.874 1.221 5.565
H 0.561 -2.411 -0.254
C -0.630 -0.652 -1.602
H 1.731 -2.197 2.117
H 0.375 -0.942 5.587
S 2.178 0.097 1.870
H 2.619 -1.887 0.630
C 1.555 0.324 -0.871
H -0.880 -3.978 0.773
C 1.786 -1.547 1.246
N -0.146 -1.443 3.655
H -1.614 -0.992 -1.271
H -1.505 1.843 -1.087
C -1.045 2.897 -2.934
C -0.805 -3.384 1.684
H -2.674 1.527 -2.359
C 0.245 -0.303 -0.393
C -0.872 0.571 4.701
H 1.153 0.400 -3.615
H -1.784 3.338 -3.601
H 0.085 -3.690 2.229
C 0.565 1.088 -2.988
H 2.123 -0.463 -1.398
C 0.475 -1.575 0.450
C -0.756 -1.900 1.334
H 2.116 1.939 -1.980
H 3.478 0.836 -0.016
SMILES: C[C@@H](c1cnccn1)[C@@H]1CSC[C@@H]2N[C@@H]3CCC[C@@H]3C[C@@H]12

46
C17H25N3S
C -2.184 -0.045 0.427
C 0.661 2.554 0.973
C -0.333 -0.633 -1.904
C 2.033 -1.489 -0.462
C 0.132 0.084 -0.623
H -2.983 0.535 0.889
N -3.163 3.184 3.540
H 1.542 1.962 0.734
H 2.690 -0.682 -0.809
H 4.606 -3.064 -1.087
C -3.162 4.214 1.395
H 0.872 -3.014 -1.376
C 2.792 -2.802 -2.280
C 3.545 -3.298 -1.020
H -1.769 1.680 3.747
N -2.176 3.448 0.930
H 3.465 -4.378 -0.914
H 0.443 3.212 0.132
C -1.469 -1.630 -1.656
C -1.676 2.539 1.773
N 0.830 -1.242 -2.564
H -0.295 0.977 2.078
H 0.899 3.176 1.836
H 2.602 -3.600 -2.997
H 0.535 -1.687 -3.425
H 3.616 -2.177 0.887
C 1.524 -2.189 -1.710
H 3.354 -2.018 -2.789
H -3.573 4.951 0.717
H 0.861 0.821 -0.971
H -1.768 -2.085 -2.602
C -1.016 0.859 0.044
H -1.391 1.584 -0.685
C -2.178 2.420 3.070
H -4.455 4.718 3.045
H -1.874 -0.807 1.146
H -0.721 0.132 -2.581
H 1.258 -0.328 1.188
S -2.950 -0.837 -1.001
H 0.231 -1.661 0.690
C 0.887 -0.870 0.315
H -1.166 -2.432 -0.983
H 2.243 -3.263 0.739
C -3.653 4.086 2.689
C -0.551 1.670 1.271
C 2.885 -2.574 0.185
SMILES: C[C@@H](c1cnccn1)[C@@H]1CSC[C@@H]2N[C@H]3CCC[C@@H]3C[C@H]12